Conformers (calculated, gas phase, atoms numbered as in the SMILES, hydrogens last, ±0.1 kcal/mol)

C#C[SiH2]Cc1ccc(C(F)(F)F)cc1:

conformer: shape | relative energy (kcal/mol)
1: C2-Si3-C4-C5 -63°; Si3-C4-C5-C6 89°; C7-C8-C9-F10 -30° | 0.00
2: C2-Si3-C4-C5 180°; Si3-C4-C5-C6 89°; C7-C8-C9-F10 31° | 0.17

O=[N+]([O-])CC[C@@H](Br)C(F)(F)F:

1: O1-N2-C4-C5 84°; N2-C4-C5-C6 66°; C4-C5-C6-Br7 67°; C5-C6-C8-F9 -179° | 0.00
2: O1-N2-C4-C5 90°; N2-C4-C5-C6 176°; C4-C5-C6-Br7 64°; C5-C6-C8-F9 61° | 1.12
3: O1-N2-C4-C5 84°; N2-C4-C5-C6 172°; C4-C5-C6-Br7 -63°; C5-C6-C8-F9 172° | 1.53
4: O1-N2-C4-C5 85°; N2-C4-C5-C6 -68°; C4-C5-C6-Br7 163°; C5-C6-C8-F9 62° | 1.73
5: O1-N2-C4-C5 92°; N2-C4-C5-C6 -168°; C4-C5-C6-Br7 175°; C5-C6-C8-F9 -175° | 2.37

C#Cc1nccc2c(C[C@@H](Cl)c3ccccn3)ccc(O)c12:

1: C7-C8-C9-C10 97°; C8-C9-C10-Cl11 171°; C9-C10-C12-C13 113°; C19-C20-O21-H35 -179° | 0.00
2: C7-C8-C9-C10 97°; C8-C9-C10-Cl11 169°; C9-C10-C12-C13 117°; C19-C20-O21-H35 -179° | 0.01
3: C7-C8-C9-C10 96°; C8-C9-C10-Cl11 -67°; C9-C10-C12-C13 -102°; C19-C20-O21-H35 -180° | 0.20